Isomers (calculated, isolated molecules, 298.15 K, machine-learned potential, ±0.01 eV)

C10H15F3O2:

isomer: enthalpy above the lowest of these (eV)
- O=C[C@H]1CCCCC[C@H](OC(F)(F)F)C1: 0.024
- O=C[C@H]1CCCCC[C@@H](OC(F)(F)F)C1: 0.000

C7H8OS:

- CC#C/C=C\[C@H](S)C=O: 0.000
- CC#C/C=C/[C@H](S)C=O: 0.050